Electron affinities of radicals, calculated (gas phase, 298.15 K, ±2 kJ/mol)

radical: anion | electron affinity (kJ/mol)
[C]#CCC(O)C(O)c1ccc(F)cc1: [C-]#CCC(O)C(O)c1ccc(F)cc1 | 352.8
C#CCC([O])C(O)c1ccc(F)cc1: C#CCC([O-])C(O)c1ccc(F)cc1 | 293.5
C#CCC(O)C([O])c1ccc(F)cc1: C#CCC(O)C([O-])c1ccc(F)cc1 | 299.6
[C]#CCCC(O)C(O)C(F)F: [C-]#CCCC(O)C(O)C(F)F | 334.9
C#CCCC([O])C(O)C(F)F: C#CCCC([O-])C(O)C(F)F | 299.7
C#CCCC(O)C([O])C(F)F: C#CCCC(O)C([O-])C(F)F | 316.3
[C]#CCCC(O)C(O)C1CO1: [C-]#CCCC(O)C(O)C1CO1 | 337.9
C#CCCC([O])C(O)C1CO1: C#CCCC([O-])C(O)C1CO1 | 275.5
C#CCCC(O)C([O])C1CO1: C#CCCC(O)C([O-])C1CO1 | 275.1
C=C(C)C([O])C(C)O: C=C(C)C([O-])C(C)O | 258.7
C=C(C)C(O)C(C)[O]: C=C(C)C(O)C(C)[O-] | 257.3